Calculated positions (Å), relaxed molecules. Atoms in no particular order

17
C6H10O
C -0.604 -0.323 -1.046
H 2.224 -0.343 -0.559
H 0.880 0.160 -2.547
C 0.728 0.400 0.808
H -1.406 -0.904 2.292
H 1.307 0.104 1.681
H -2.060 0.383 1.275
H 0.133 1.533 -1.743
C -0.349 -0.616 0.430
H 0.100 -1.617 0.448
O -1.565 -0.693 -1.673
H 2.208 1.414 -0.465
C 0.535 0.530 -1.584
C 1.575 0.529 -0.463
H 0.253 1.359 1.034
C -1.615 -0.613 1.263
H -2.346 -1.302 0.846

Bonds of each atom but hydrogen, with their lengths:
C1: C9 1.526, O11 1.206, C13 1.521
C4: H6 1.089, C9 1.528, C14 1.533, H15 1.094
C9: C1 1.526, C4 1.528, H10 1.097, C16 1.515
O11: C1 1.206
C13: C1 1.521, H3 1.088, H8 1.092, C14 1.529
C14: H2 1.091, C4 1.533, H12 1.088, C13 1.529
C16: H5 1.090, H7 1.091, C9 1.515, H17 1.088

Double bond: C1=O11

SMILES: C[C@@H]1CCCC1=O

Atoms in the order of the SMILES: C16, C9, C4, C14, C13, C1, O11


16
C5H5O5P
C -1.844 0.286 0.857
H -2.831 0.451 1.252
O -1.270 0.799 3.804
O 0.280 -0.641 -3.074
P 0.995 -0.475 -1.817
H -2.090 -0.117 -1.345
O 2.093 0.674 -1.838
H 2.573 -1.936 -1.780
C -0.687 0.316 1.580
C -0.405 0.558 2.994
C -1.463 -0.005 -0.478
O 0.385 0.063 0.783
H 0.660 0.505 3.270
H 1.884 1.335 -2.505
C -0.104 -0.132 -0.469
O 1.823 -1.682 -1.234

Bonds of each atom but hydrogen, with their lengths:
C1: H2 1.076, C9 1.365, C11 1.418
O3: C10 1.209
O4: P5 1.456
P5: O4 1.456, O7 1.589, C15 1.773, O16 1.576
O7: P5 1.589, H14 0.962
C9: C1 1.365, C10 1.462, O12 1.360
C10: O3 1.209, C9 1.462, H13 1.101
C11: C1 1.418, H6 1.076, C15 1.365
O12: C9 1.360, C15 1.358
C15: P5 1.773, C11 1.365, O12 1.358
O16: P5 1.576, H8 0.962

Double bonds: O3=C10, O4=P5
Aromatic bonds: C1:C9, C1:C11, C9:O12, C11:C15, O12:C15

SMILES: O=Cc1ccc(P(=O)(O)O)o1

Atoms in the order of the SMILES: O3, C10, C9, C1, C11, C15, P5, O4, O16, O7, O12


30
C14H14O2
C 2.596 1.460 -0.032
O -2.693 -2.201 1.509
C 3.218 2.761 3.175
H 1.192 1.711 -3.511
C 0.507 1.114 -2.921
C -2.289 -3.527 1.796
H -1.742 1.752 -0.340
C -1.823 -1.432 0.805
C -0.409 0.354 -3.514
C -2.238 -0.123 0.553
H 1.194 -1.326 -0.728
C 0.230 -0.988 -0.372
H 0.453 2.285 -1.150
C -0.172 0.315 -0.624
H -1.380 -3.540 2.400
H -0.237 -2.869 0.534
H -3.201 0.197 0.923
C -1.415 0.737 -0.152
C 1.935 1.988 1.011
H -2.125 -4.096 0.879
C 0.685 1.251 -1.434
C -0.582 -1.864 0.345
O 2.085 1.042 -1.207
H -3.103 -3.972 2.357
C 2.641 2.402 2.175
H -0.487 0.326 -4.591
H -1.099 -0.251 -2.943
H 3.667 1.322 -0.004
H 0.861 2.095 1.013
H 3.729 3.074 4.050

Bonds of each atom but hydrogen, with their lengths:
C1: C19 1.343, O23 1.348, H28 1.080
O2: C6 1.416, C8 1.358
C3: C25 1.209, H30 1.061
C5: H4 1.083, C9 1.330, C21 1.504
C6: O2 1.416, H15 1.091, H20 1.092, H24 1.084
C8: O2 1.358, C10 1.396, C22 1.392
C9: C5 1.330, H26 1.080, H27 1.081
C10: C8 1.396, H17 1.080, C18 1.383
C12: H11 1.082, C14 1.387, C22 1.393
C14: C12 1.387, C18 1.395, C21 1.506
C18: H7 1.083, C10 1.383, C14 1.395
C19: C1 1.343, C25 1.423, H29 1.079
C21: C5 1.504, H13 1.097, C14 1.506, O23 1.434
C22: C8 1.392, C12 1.393, H16 1.079
O23: C1 1.348, C21 1.434
C25: C3 1.209, C19 1.423

Double bonds: C1=C19, C5=C9
Triple bond: C3#C25
Aromatic bonds: C8:C10, C8:C22, C10:C18, C12:C14, C12:C22, C14:C18

SMILES: C#C/C=C/O[C@@H](C=C)c1ccc(OC)cc1

Atoms in the order of the SMILES: C3, C25, C19, C1, O23, C21, C5, C9, C14, C18, C10, C8, O2, C6, C22, C12


26
C13H12S
H -2.617 3.137 -3.851
H -0.652 1.608 -3.012
H -0.533 -1.076 2.545
H 1.735 -4.482 0.210
H 3.102 -1.102 2.119
H 1.123 1.308 -1.443
C -3.373 3.132 -1.831
C -1.432 1.992 -2.372
C -1.509 1.702 -1.034
C 0.750 0.771 -0.582
C -0.598 0.890 -0.225
C 1.173 -0.683 1.310
C -2.500 2.810 -2.829
C -1.041 0.215 0.915
H 0.885 -2.860 -0.050
C -0.167 -0.557 1.669
C 1.616 -0.008 0.171
C 2.108 -1.555 2.097
S -2.898 2.449 -0.335
H -2.082 0.281 1.204
C 2.234 -2.960 1.569
H 2.925 -3.597 2.112
H 2.654 -0.090 -0.123
H -4.263 3.735 -1.892
C 1.582 -3.457 0.520
H 1.778 -1.602 3.138

Bonds of each atom but hydrogen, with their lengths:
C7: C13 1.364, S19 1.712, H24 1.077
C8: H2 1.080, C9 1.371, C13 1.421
C9: C8 1.371, C11 1.464, S19 1.725
C10: H6 1.081, C11 1.400, C17 1.387
C11: C9 1.464, C10 1.400, C14 1.397
C12: C16 1.393, C17 1.396, C18 1.501
C13: H1 1.079, C7 1.364, C8 1.421
C14: C11 1.397, C16 1.389, H20 1.082
C16: H3 1.082, C12 1.393, C14 1.389
C17: C10 1.387, C12 1.396, H23 1.082
C18: H5 1.093, C12 1.501, C21 1.506, H26 1.093
S19: C7 1.712, C9 1.725
C21: C18 1.506, H22 1.085, C25 1.331
C25: H4 1.082, H15 1.080, C21 1.331

Double bond: C21=C25
Aromatic bonds: C7:C13, C7:S19, C8:C9, C8:C13, C9:S19, C10:C11, C10:C17, C11:C14, C12:C16, C12:C17, C14:C16

SMILES: C=CCc1ccc(-c2cccs2)cc1

Atoms in the order of the SMILES: C25, C21, C18, C12, C16, C14, C11, C9, C8, C13, C7, S19, C10, C17